One bond to hydrogen stretched or pressed, calculated positions (Å) and forces (kJ/mol/Å, ±0.9). Atoms in the order of the SMILES, hydrogens last

molecule,bond,relaxed length (Å),length (Å),"force on H, away from its neighbour (kJ/mol/Å)",energy above the relaxed shape (kJ/mol)
C=C[C@@H](Br)O/C=C\C(=O)O,C7–H16,1.077,1.293,-415.7,54.7
O=[N+]([O-])C1=CCC[C@@H]1OC(F)(F)F,C5–H14,1.079,1.294,-415.4,54.6
CS(=O)(=O)CC(=O)NC[C@@H]1CO1,N8–H18,1.009,1.110,-318.1,18.1
C=CC[C@@H](O)/C=C/C(=O)C(=O)OC,C1–H14,1.080,1.296,-406.0,53.6
O=C(S)/C=C\C(O)O,O7–H13,0.960,1.152,-505.1,60.4
Nc1ccc(C[C@@H](Br)CF)cc1,C11–H22,1.083,1.191,-266.6,16.0

C=C[C@@H](Br)O/C=C\C(=O)O

17
positions, forces
C -0.288 -2.364 -1.275 -0.5 -2.1 2.0
C -0.186 -1.375 -2.160 -0.4 2.2 -5.8
C -0.069 0.052 -1.770 -0.2 2.4 -0.3
Br -1.569 1.066 -2.593 -0.6 -0.4 0.0
O -0.098 0.168 -0.389 -0.6 -3.9 4.7
C 0.201 1.378 0.121 3.1 21.1 -6.7
C 0.341 1.590 1.434 78.4 351.5 119.8
C 0.213 0.540 2.452 4.0 20.8 15.8
O 0.014 -0.633 2.264 -0.4 -0.8 -6.2
O 0.355 1.060 3.693 -0.2 -3.3 0.5
H -0.364 -3.386 -1.612 -0.1 -0.7 -0.3
H -0.299 -2.169 -0.212 0.5 0.3 0.3
H -0.183 -1.558 -3.226 0.5 -0.3 3.4
H 0.806 0.540 -2.195 0.8 0.0 0.0
H 0.301 2.185 -0.595 0.4 -1.1 1.3
H 0.604 2.792 1.832 -84.8 -385.9 -129.3
H 0.262 0.315 4.300 -0.1 0.1 1.0

O=[N+]([O-])C1=CCC[C@@H]1OC(F)(F)F

19
positions, forces
O 1.254 1.235 -2.955 -4.9 3.8 2.9
N 0.592 1.371 -1.936 6.1 -0.7 -7.7
O -0.185 2.289 -1.711 -1.8 1.2 0.9
C 0.739 0.380 -0.892 10.9 0.7 -18.8
C 1.579 -0.651 -0.943 235.9 -78.7 -285.9
C 1.440 -1.495 0.289 9.4 -6.1 -2.5
C 0.597 -0.613 1.231 1.8 1.2 -2.4
C -0.124 0.392 0.327 1.2 -1.9 -0.5
O -1.424 -0.096 -0.083 0.0 -0.4 -0.6
C -2.460 0.395 0.611 -2.0 -1.1 -1.5
F -3.560 -0.199 0.190 1.1 -0.3 0.1
F -2.339 0.173 1.930 0.2 0.0 1.0
F -2.604 1.711 0.461 0.3 1.1 1.1
H 2.374 -0.895 -1.934 -257.6 82.3 315.4
H 0.939 -2.431 0.037 -0.7 -1.0 -1.1
H 2.407 -1.754 0.718 -0.5 0.0 0.2
H -0.108 -1.171 1.839 -0.7 -1.4 0.0
H 1.257 -0.060 1.897 0.3 0.5 0.1
H -0.242 1.380 0.763 0.8 0.5 -0.4

CS(=O)(=O)CC(=O)NC[C@@H]1CO1

23
positions, forces
C 1.045 -1.635 -1.369 1.4 -0.5 -0.8
S 0.755 -2.128 0.295 6.5 -0.2 2.5
O -0.658 -2.012 0.563 -3.7 -2.2 1.3
O 1.414 -3.373 0.544 -2.7 1.9 -1.2
C 1.578 -0.877 1.257 -1.5 1.5 0.4
C 1.132 0.542 0.935 -9.0 -9.9 2.3
O 1.926 1.362 0.515 3.1 4.0 -2.5
N -0.176 0.796 1.182 -180.0 -238.5 60.1
C -0.784 2.025 0.735 -1.9 -6.6 -1.7
C -1.487 1.897 -0.595 1.1 0.1 1.0
C -2.095 0.654 -1.062 -1.6 -1.1 -0.9
O -0.841 1.114 -1.594 0.4 0.1 0.6
H 0.553 -2.383 -1.985 -0.5 -0.6 -0.9
H 2.117 -1.639 -1.551 -1.3 0.0 0.8
H 0.611 -0.650 -1.533 -0.4 0.6 0.3
H 1.352 -1.151 2.288 0.1 -0.4 0.0
H 2.646 -0.961 1.077 1.1 -0.6 -0.6
H -0.822 -0.087 1.372 189.5 248.4 -60.6
H -1.499 2.375 1.479 -2.1 1.2 1.9
H 0.013 2.762 0.652 2.1 1.1 -0.5
H -1.899 2.829 -0.966 -0.8 1.0 -0.6
H -2.023 -0.249 -0.468 -0.1 0.7 -1.1
H -2.924 0.703 -1.756 0.3 0.2 0.0

C=CC[C@@H](O)/C=C/C(=O)C(=O)OC

25
positions, forces
C 1.725 4.452 1.521 34.2 355.2 -68.2
C 0.712 3.755 1.005 -2.2 25.9 -7.6
C 0.525 2.283 1.201 2.4 -2.3 -0.7
C 0.901 1.515 -0.076 0.2 4.6 0.1
O 2.255 1.745 -0.421 0.3 -1.0 0.3
C 0.749 0.048 0.140 1.0 -2.3 2.0
C -0.221 -0.691 -0.405 -1.7 0.9 -1.6
C -0.315 -2.132 -0.103 0.5 0.2 0.0
O 0.375 -2.714 0.701 1.0 -0.6 0.6
C -1.389 -2.889 -0.900 -2.6 -0.7 -3.2
O -2.189 -2.331 -1.611 1.8 -1.1 2.3
O -1.323 -4.197 -0.703 1.2 2.0 1.3
C -2.307 -4.955 -1.418 -2.8 1.2 2.3
H 1.863 5.720 1.291 -43.0 -397.2 72.4
H 2.454 3.978 2.166 6.4 18.2 0.3
H -0.005 4.257 0.363 -0.4 -2.0 0.0
H 1.157 1.927 2.015 0.4 -1.5 1.2
H -0.514 2.057 1.447 1.2 1.4 1.0
H 0.240 1.835 -0.891 0.7 -0.4 1.1
H 2.426 2.686 -0.310 -0.1 0.7 -0.1
H 1.470 -0.421 0.801 -0.6 0.6 -1.0
H -0.945 -0.274 -1.092 0.3 -0.6 0.2
H -2.199 -4.794 -2.487 0.2 0.5 -1.8
H -3.305 -4.656 -1.109 2.0 -0.7 -0.9
H -2.116 -5.989 -1.161 -0.4 -0.9 -0.1

O=C(S)/C=C\C(O)O

14
positions, forces
O 0.335 1.732 -0.299 -0.3 1.9 -3.6
C 0.500 1.322 0.830 0.1 -3.0 2.6
S 0.866 2.403 2.193 0.5 2.2 0.8
C 0.431 -0.093 1.241 -1.9 -3.0 -4.5
C -0.059 -1.066 0.462 -1.3 0.1 -1.1
C -0.622 -0.884 -0.925 -4.6 3.7 -27.6
O -1.211 -2.101 -1.262 -129.6 3.3 -461.1
O 0.376 -0.605 -1.876 2.5 5.8 2.1
H 0.860 3.506 1.435 -0.5 -1.1 0.5
H 0.797 -0.327 2.231 0.4 -0.2 1.0
H -0.071 -2.083 0.830 0.6 -3.2 2.1
H -1.358 -0.074 -0.926 0.3 2.5 1.2
H -1.496 -2.040 -2.377 132.2 -9.1 487.8
H 0.607 0.322 -1.744 1.4 -0.1 -0.3

Nc1ccc(C[C@@H](Br)CF)cc1

23
positions, forces
N -1.593 3.523 0.057 0.0 0.9 1.2
C -0.869 2.339 0.225 -1.5 1.4 2.8
C -1.099 1.514 1.326 -1.4 0.0 1.6
C -0.420 0.311 1.458 0.1 0.8 -1.7
C 0.504 -0.109 0.501 8.3 -4.3 -8.0
C 1.223 -1.422 0.631 -1.4 -1.0 4.0
C 0.550 -2.602 -0.065 -0.2 -1.7 0.5
Br -1.165 -3.043 0.758 0.7 0.3 -0.4
C 0.258 -2.378 -1.530 -3.0 2.6 -2.4
F 1.461 -2.123 -2.182 0.4 -0.9 -0.3
C 0.734 0.727 -0.592 161.1 -64.1 -169.6
C 0.058 1.932 -0.735 9.2 -4.0 -9.9
H -1.939 3.920 0.915 1.4 -1.5 -2.3
H -1.125 4.216 -0.502 -0.6 -0.8 0.4
H -1.814 1.816 2.081 0.9 -0.3 -1.0
H -0.613 -0.314 2.320 0.6 0.4 -0.9
H 1.359 -1.679 1.681 -0.5 -0.1 -0.8
H 2.217 -1.339 0.188 1.3 1.0 -1.0
H 1.152 -3.498 0.060 -0.1 0.1 0.5
H -0.394 -1.516 -1.672 1.6 -1.6 0.5
H -0.188 -3.262 -1.981 0.8 -0.1 0.8
H 1.525 0.401 -1.421 -177.3 72.5 185.5
H 0.251 2.561 -1.594 -0.5 0.3 0.5